Computed conformers (isolated molecules, atoms numbered as in the SMILES, hydrogens last, ±0.4 kJ/mol)

CS(=O)(=O)Oc1ccc(O)cc1:

conformer,shape,ΔE (kJ/mol)
1,C1-S2-O5-C6 70°; S2-O5-C6-C7 72°; C8-C9-O10-H18 0°,0.0
2,C1-S2-O5-C6 -179°; S2-O5-C6-C7 90°; C8-C9-O10-H18 -178°,2.0
3,C1-S2-O5-C6 -179°; S2-O5-C6-C7 -1°; C8-C9-O10-H18 0°,9.0

CSc1cc(P(C)C)c(NC(=O)C[C@@H](C)NC(C)=O)cc1/C=N/O:

conformer,shape,ΔE (kJ/mol)
1,C1-S2-C3-C4 106°; C4-C5-P6-C7 -50°; C5-C9-N10-C11 176°; C9-N10-C11-O12 1°; N10-C11-C13-C14 121°; hydrogen bond N16-H···O12 2.10 Å,0.0
2,C1-S2-C3-C4 -105°; C4-C5-P6-C7 48°; C5-C9-N10-C11 -172°; C9-N10-C11-O12 -2°; N10-C11-C13-C14 172°,3.4
3,C1-S2-C3-C4 2°; C4-C5-P6-C7 62°; C5-C9-N10-C11 56°; C9-N10-C11-O12 -5°; N10-C11-C13-C14 86°,3.9
4,C1-S2-C3-C4 110°; C4-C5-P6-C7 -93°; C5-C9-N10-C11 -160°; C9-N10-C11-O12 -1°; N10-C11-C13-C14 -121°,6.5
5,C1-S2-C3-C4 109°; C4-C5-P6-C7 132°; C5-C9-N10-C11 -158°; C9-N10-C11-O12 -4°; N10-C11-C13-C14 142°; hydrogen bond N16-H···O12 2.11 Å,10.6

CSc1cc(P(C)C)c(NC(=O)C[C@@H](C)NC(C)=O)cc1/C=N\O:

conformer,shape,ΔE (kJ/mol)
1,C1-S2-C3-C4 59°; C4-C5-P6-C7 51°; C5-C9-N10-C11 -174°; C9-N10-C11-O12 -2°; N10-C11-C13-C14 130°; hydrogen bond N16-H···O12 2.08 Å,0.0
2,C1-S2-C3-C4 114°; C4-C5-P6-C7 -5°; C5-C9-N10-C11 153°; C9-N10-C11-O12 -1°; N10-C11-C13-C14 -104°; hydrogen bond N16-H···O12 2.11 Å,0.5
3,C1-S2-C3-C4 113°; C4-C5-P6-C7 -52°; C5-C9-N10-C11 -177°; C9-N10-C11-O12 1°; N10-C11-C13-C14 -163°,5.4
4,C1-S2-C3-C4 113°; C4-C5-P6-C7 -53°; C5-C9-N10-C11 179°; C9-N10-C11-O12 1°; N10-C11-C13-C14 -132°,10.3
5,C1-S2-C3-C4 -75°; C4-C5-P6-C7 49°; C5-C9-N10-C11 -176°; C9-N10-C11-O12 2°; N10-C11-C13-C14 -165°,14.5

N[C@@H](CC(=O)O)C(=O)NC[C@@H]1CO1:

conformer,shape,ΔE (kJ/mol)
1,H14-N1-C2-C3 57°; N1-C2-C3-C4 -66°; C2-C3-C4-O5 7°; C3-C4-O6-H19 -179°; N1-C2-C7-O8 167°; hydrogen bond N1-H···O5 2.25 Å,0.0
2,H14-N1-C2-C3 -83°; N1-C2-C3-C4 -165°; C2-C3-C4-O5 25°; C3-C4-O6-H19 179°; N1-C2-C7-O8 -24°; hydrogen bond N9-H···O5 2.12 Å,0.3
3,H14-N1-C2-C3 76°; N1-C2-C3-C4 -149°; C2-C3-C4-O5 121°; C3-C4-O6-H19 1°; N1-C2-C7-O8 -162°; hydrogen bond O6-H···O8 1.68 Å,1.2
4,H14-N1-C2-C3 165°; N1-C2-C3-C4 -161°; C2-C3-C4-O5 8°; C3-C4-O6-H19 -178°; N1-C2-C7-O8 -27°; hydrogen bond N9-H···O5 2.17 Å,5.2
5,H14-N1-C2-C3 162°; N1-C2-C3-C4 -64°; C2-C3-C4-O5 -139°; C3-C4-O6-H19 -5°; N1-C2-C7-O8 -29°; hydrogen bond O6-H···N1 1.79 Å,5.9

C=C[C@@H](Cl)OC/C=C/S:

conformer,shape,ΔE (kJ/mol)
1,C1-C2-C3-Cl4 -124°; C2-C3-O5-C6 173°; C3-O5-C6-C7 -62°; O5-C6-C7-C8 114°; C7-C8-S9-H18 -1°,0.0
2,C1-C2-C3-Cl4 110°; C2-C3-O5-C6 170°; C3-O5-C6-C7 176°; O5-C6-C7-C8 117°; C7-C8-S9-H18 -1°,5.5
3,C1-C2-C3-Cl4 112°; C2-C3-O5-C6 171°; C3-O5-C6-C7 -171°; O5-C6-C7-C8 -123°; C7-C8-S9-H18 -164°,5.7
4,C1-C2-C3-Cl4 112°; C2-C3-O5-C6 172°; C3-O5-C6-C7 -173°; O5-C6-C7-C8 2°; C7-C8-S9-H18 0°,6.0
5,C1-C2-C3-Cl4 112°; C2-C3-O5-C6 173°; C3-O5-C6-C7 -172°; O5-C6-C7-C8 5°; C7-C8-S9-H18 154°,6.3

C=C[C@@H](Cl)OC/C=C\S:

conformer,shape,ΔE (kJ/mol)
1,C1-C2-C3-Cl4 -125°; C2-C3-O5-C6 169°; C3-O5-C6-C7 -68°; O5-C6-C7-C8 106°; C7-C8-S9-H18 -10°,0.0
2,C1-C2-C3-Cl4 -123°; C2-C3-O5-C6 174°; C3-O5-C6-C7 -56°; O5-C6-C7-C8 -58°; C7-C8-S9-H18 12°,2.0
3,C1-C2-C3-Cl4 110°; C2-C3-O5-C6 168°; C3-O5-C6-C7 -71°; O5-C6-C7-C8 116°; C7-C8-S9-H18 -177°,3.2
4,C1-C2-C3-Cl4 112°; C2-C3-O5-C6 170°; C3-O5-C6-C7 -179°; O5-C6-C7-C8 139°; C7-C8-S9-H18 -158°,5.5
5,C1-C2-C3-Cl4 113°; C2-C3-O5-C6 171°; C3-O5-C6-C7 -172°; O5-C6-C7-C8 -143°; C7-C8-S9-H18 159°,6.1